Heats of reaction (calculated, gas phase, 298.15 K, ±0.04 eV)

| reaction | heat of reaction (eV) |
| --- | --- |
| Cc1cc(C=NO)c2c(c1)CCCC2 + nitric acid (O[N+](=O)[O-]) -> Cc1cc2c(c(C=NO)c1[N+](=O)[O-])CCCC2 + water (O) | -1.115 |
| Cc1cc(C=NO)c2c(c1)CCCC2 + chlorine (ClCl) -> Cc1cc2c(c(C=NO)c1Cl)CCCC2 + hydrogen chloride (Cl) | -1.229 |
| Cc1cc(C=NO)c2c(c1)CCCC2 + nitric acid (O[N+](=O)[O-]) -> Cc1cc(C=NO)c2c(c1[N+](=O)[O-])CCCC2 + water (O) | -1.232 |
| Cc1cc(C=NO)c2c(c1)CCCC2 + chlorine (ClCl) -> ON=Cc1cc(CCl)cc2c1CCCC2 + hydrogen chloride (Cl) | -1.193 |